Computed positions (Å) and forces (kcal/mol/Å, ±0.2), distorted molecules. Atoms in the order of the SMILES, hydrogens last

C=C/C=C/[C@@H](O)CCO

Energy above the relaxed shape: 19.9 kcal/mol

atom  x (Å)   y (Å)   z (Å)   Fx (kcal/mol/Å)  Fy (kcal/mol/Å)  Fz (kcal/mol/Å)
C1    2.184   -3.594  -0.129  32.0             -31.4            -7.1
C2    1.300   -2.744  -0.642  19.1             -1.3             31.8
C3    1.063   -1.439  -0.110  -32.5            47.4             1.3
C4    0.078   -0.561  -0.533  65.6             -67.3            -8.3
C5    -0.066  0.775   -0.023  20.4             31.8             29.2
O6    0.224   1.749   -1.037  26.1             -1.5             -12.5
C7    -1.473  0.954   0.444   0.9              78.3             52.0
C8    -1.773  2.491   0.999   -5.7             -96.6            15.1
O9    -1.915  3.291   -0.063  -51.5            50.8             -6.3
H10   2.416   -4.575  -0.614  -12.6            22.4             12.4
H11   2.834   -3.346  0.696   -1.0             3.9              3.7
H12   0.745   -3.140  -1.409  -34.0            -6.2             -44.1
H13   1.711   -1.110  0.714   -5.9             -4.9             -5.7
H14   -0.466  -0.821  -1.422  -12.2            -2.1             -3.7
H15   0.680   0.960   0.822   -24.4            -8.6             -16.5
H16   1.157   1.598   -1.339  -32.8            4.2              10.3
H17   -1.683  0.273   1.235   -1.1             -15.6            14.2
H18   -2.199  0.849   -0.300  -20.2            -10.9            -34.0
H19   -0.998  2.735   1.703   13.5             10.5             6.4
H20   -2.727  2.466   1.546   6.9              -0.2             -3.9
H21   -1.150  3.259   -0.569  49.3             -2.9             -34.2

O=C([SiH3])CC(=O)Cl

Energy above the relaxed shape: 40.8 kcal/mol

atom  x (Å)   y (Å)   z (Å)   Fx (kcal/mol/Å)  Fy (kcal/mol/Å)  Fz (kcal/mol/Å)
O1    1.507   -0.059  -1.622  -5.5             -7.9             -3.8
C2    0.663   0.122   -0.767  42.1             19.1             21.5
Si3   -0.838  1.114   -1.119  -57.0            -102.9           -56.1
C4    1.010   -0.160  0.691   -0.3             -12.3            0.6
C5    -0.059  -0.958  1.377   -3.9             -2.9             0.0
O6    -1.107  -1.269  0.912   3.0              1.1              2.8
Cl7   0.382   -1.422  3.030   0.7              0.0              1.5
H8    -1.830  -0.327  -1.884  34.0             47.5             26.1
H9    -0.801  1.824   -2.300  9.2              37.8             -31.8
H10   -1.772  1.357   -0.136  -22.5            21.5             40.7
H11   1.967   -0.675  0.761   0.0              -1.0             0.2
H12   1.106   0.788   1.230   0.1              0.2              -1.6

COc1ccc(CC(=O)CC(F)(F)F)cc1

Energy above the relaxed shape: 11.1 kcal/mol

atom  x (Å)   y (Å)   z (Å)   Fx (kcal/mol/Å)  Fy (kcal/mol/Å)  Fz (kcal/mol/Å)
C1    3.378   2.192   -1.982  -2.2             21.0             10.4
O2    2.680   2.482   -0.775  0.9              -3.2             -13.3
C3    1.496   1.822   -0.590  38.3             8.1              -2.6
C4    0.884   2.115   0.607   -27.4            6.4              23.2
C5    -0.312  1.485   0.907   -17.1            3.1              15.4
C6    -0.924  0.554   0.054   21.8             4.5              5.3
C7    -2.198  -0.154  0.402   23.3             -4.5             8.5
C8    -2.014  -0.987  1.636   13.2             -32.6            13.2
O9    -2.574  -0.785  2.693   7.3              1.7              -16.7
C10   -0.968  -2.190  1.542   -35.1            42.8             73.5
C11   -1.379  -3.267  0.673   -18.6            -10.6            -54.8
F12   -0.599  -4.310  0.784   12.8             -23.0            6.1
F13   -1.293  -2.895  -0.661  -6.5             -2.7             21.8
F14   -2.647  -3.673  0.867   8.4              5.3              0.8
C15   -0.220  0.248   -1.080  1.9              -29.3            -48.9
C16   0.994   0.865   -1.439  -6.3             -13.1            -22.4
H17   4.283   2.770   -1.961  4.8              11.5             2.2
H18   3.696   1.184   -2.032  -0.4             -29.1            -0.7
H19   2.802   2.466   -2.855  -5.2             0.0              -4.9
H20   1.275   2.870   1.297   1.4              -9.6             -10.7
H21   -0.831  1.713   1.838   5.2              2.3              -2.1
H22   -2.481  -0.786  -0.423  -7.3             -3.7             -6.3
H23   -2.928  0.557   0.651   -29.6            19.6             1.3
H24   -0.041  -1.780  1.250   25.3             4.9              -12.0
H25   -0.886  -2.556  2.610   -1.9             4.9              -30.3
H26   -0.615  -0.539  -1.777  8.5              20.2             17.4
H27   1.511   0.600   -2.396  -15.4            5.4              26.5